Reaction energies (calculated, gas phase, 298.15 K, ±3 kJ/mol)

reaction	type	reaction enthalpy (kJ/mol)
OCCC1CCCO1 + chlorine (ClCl) → OCCC1CCC(Cl)O1 + hydrogen chloride (Cl)	chlorination of a saturated carbon	-145.5
OCCC1CCCO1 → O=CCC1CCCO1 + hydrogen ([H][H])	loss of hydrogen from the alcohol	79.4
CS(=O)(=O)C(O)(C#N)Cc1ccc(Cl)cc1 + methane (C) → CCc1ccc(Cl)cc1 + CS(=O)(=O)C(O)C#N	exchange of groups with methane	37.5
CS(=O)(=O)C(O)(C#N)Cc1ccc(Cl)cc1 + nitric acid (O[N+](=O)[O-]) → CS(=O)(=O)C(O)(C#N)Cc1ccc(Cl)c([N+](=O)[O-])c1 + water (O)	nitration of the aromatic ring with nitric acid	-93.4